**Ladder cut from silicon carbide, C18H54Si20, heated, 1.5 ps at each temperature, computed**

temperature (K): 300, 700, 1100, 1600, 2200
bonds left from before heating: 100%, 100%, 100%, 100%, 100%
pieces: 1, 1, 1, 1, 1
outcome: holds its shape, holds its shape, holds its shape, holds its shape, holds its shape